Calculated geometry (gas phase, Å, at the energy minimum)

27
C9H16O2
H -0.0000 -1.7283 -0.1395
H -2.8999 0.4706 0.6488
O 2.0427 -0.6357 1.6710
C 0.5491 -0.1979 -1.4882
C 0.7395 1.3016 -1.6807
H -0.1650 -1.0538 2.6338
O 2.5709 -0.8743 -0.4840
C 0.2775 -0.6683 -0.0483
C -2.0978 0.0814 0.0207
H -1.1975 1.7037 2.0514
C 1.6848 -0.7111 0.5310
C 1.8645 -0.9327 -1.7345
H -0.1834 1.8542 -1.5267
H 1.7051 -1.9801 -1.9958
H 1.4902 1.6960 -0.9952
H -1.8549 -0.5295 2.6512
C -0.8066 -0.0205 0.8324
H -0.2202 -0.5626 -2.1682
H -2.4064 -0.8990 -0.3475
H 2.4943 -0.4616 -2.4845
H -0.3286 2.1019 0.5781
H -1.3800 -1.9329 1.6932
C -1.0616 -0.9437 2.0280
H 1.0780 1.4977 -2.6980
C -0.4201 1.3600 1.3675
H 0.5172 1.3173 1.9192
H -1.9917 0.7475 -0.8355
SMILES: C[C@H]1COC(=O)[C@H]1C(C)(C)C

27
C9H16O2
H 1.2523 0.5984 -0.7279
H -1.2947 2.1411 -0.9772
C 0.4941 -0.1246 -0.4021
H -0.1486 1.8519 -2.2851
H 2.2642 0.9553 1.4168
H 0.0282 -0.3923 -3.2451
H 0.0785 2.1768 1.0110
H 1.5969 0.2009 2.8652
H -1.4482 1.2836 1.0854
H 0.0863 -2.0989 1.5676
C -0.4208 1.3107 1.4482
C 1.7091 0.0905 1.7859
C 1.0174 -1.4984 -0.8179
H -0.4554 1.4541 2.5287
C 0.3296 0.0181 1.1298
H -1.6249 -0.3164 -0.7143
H -1.3845 -1.3788 -2.8191
H -0.5864 -1.0141 2.7841
C -0.7586 0.0509 -1.2686
C -0.4486 -1.1616 1.7127
C -0.4885 -0.9032 -2.4294
O 1.8658 -2.1627 -0.2962
H -1.4394 -1.2534 1.2650
O 0.3697 -1.9307 -1.9262
H 2.2897 -0.8051 1.5832
C -1.0306 1.4571 -1.7786
H -1.8523 1.4507 -2.4960
SMILES: C[C@H]1COC(=O)[C@@H]1C(C)(C)C

21
C6H12ClOP
P 1.2976 1.0460 1.7815
H 0.8772 2.5541 -0.1118
H 3.1025 -0.4272 1.1012
C -2.5136 -2.2811 -1.6452
H 2.6381 0.6435 -0.2389
H -0.9275 0.2005 1.3137
C -1.6360 -1.5374 -0.7108
H 1.6445 3.3783 1.2629
H 3.6099 1.2585 1.1154
H 0.2906 -1.0785 1.2012
C 2.8005 0.5853 0.8361
C 0.0721 -0.0386 0.9387
C -0.7634 -0.6393 -1.1791
H -1.7442 -1.7374 0.3445
H -0.0732 2.9960 1.3220
C 0.8959 2.6422 0.9730
H -2.4836 -3.3534 -1.4787
H -2.2695 -2.0708 -2.6821
H -0.6770 -0.4364 -2.2388
O 0.1051 0.1183 -0.4765
Cl -4.2460 -1.8225 -1.4285
SMILES: CP(C)CO/C=C/CCl